**Isomers (computed, gas phase, 298.15 K)**

C11H21N3S (±0.011 eV)

isomer: relative enthalpy (eV)
C1CNCN[C@@]23CCNC[C@@H]2CS[C@H]3C1: 0.000
C1CNCN[C@@]23CCNC[C@@H]2CS[C@@H]3C1: 0.145
C1CNCN[C@@]23CCNC[C@H]2CS[C@H]3C1: 0.213
C1CNCN[C@@]23CCNC[C@H]2CS[C@@H]3C1: 0.468

C8H12OS (±0.009 eV)

O=C1[C@H](C2CC2)CC[C@@H]1S: 0.000
O=C1[C@@H](S)CC[C@@H]1C1CC1: 0.013

C12H17BrClN5O3S (±0.014 eV)

C[C@@H]1SC[C@@H]2OCN[C@@]3(Br)OC[C@@H](Cl)[C@@]23[C@@H]1Oc1nc(N)n[nH]1: 0.000
C[C@@H]1SC[C@H]2OCN[C@@]3(Br)OC[C@@H](Cl)[C@@]23[C@@H]1Oc1nc(N)n[nH]1: 0.253
C[C@@H]1SC[C@@H]2OCN[C@@]3(Br)OC[C@H](Cl)[C@]23[C@@H]1Oc1nc(N)n[nH]1: 1.257

C15H18O2 (±0.03 eV)

CCOc1cccc2cc(C)c([C@@H](C)O)cc12: 0.000
COC(=O)[C@@H]1C=CCC[C@H]1c1ccc(C)cc1: 0.091
C=C[C@@H](CC(=O)O)C[C@@H](C=C)c1ccccc1: 0.662
O=C1[C@@H](Oc2ccccc2)CC[C@H]1C1CCC1: 1.324
COc1ccc(/C=C/[C@@H]2C[C@H]2CC(C)=O)cc1: 1.822
C=C(C)C(=C)CO/C=C\c1ccc(OC)cc1: 2.455

C7H10N2O (±0.009 eV)

CC(=O)C[C@@H]1N[C@H]1CC#N: 0.000
CC(=O)C[C@@H]1N[C@@H]1CC#N: 0.109

C18H27N3O (±0.014 eV)

CN(C)[C@@H]1CCC[C@@H]2CC[C@@H](CC(=O)c3ccncn3)C[C@H]21: 0.000
CN(C)[C@@H]1CCC[C@@H]2CC[C@H](CC(=O)c3ccncn3)C[C@H]21: 0.037
CN(C)[C@@H]1CCC[C@H]2CC[C@@H](CC(=O)c3ccncn3)C[C@H]21: 0.337
CN(C)[C@@H]1CCC[C@@H]2CC[C@@H](CC(=O)c3ccncn3)C[C@@H]21: 0.380

C10H13BClNO3 (±0.03 eV)

CN(Cc1ccc(Cl)cc1)C(=O)CB(O)O: 0.000
CN(CB(O)O)C(=O)Cc1ccc(Cl)cc1: 0.204
CO/C(CB(O)O)=N/Cc1ccc(Cl)cc1: 0.878
CO/C(Cc1ccc(Cl)cc1)=N/CB(O)O: 0.985

C11H23F2NO3S2Si (±0.013 eV)

CS[C@@H]1CC[C@@H]([Si](C)(C)CC(F)F)[C@](O)(S(N)(=O)=O)C1: 0.000
CS[C@@H]1CC[C@H]([Si](C)(C)CC(F)F)[C@](O)(S(N)(=O)=O)C1: 0.005
CS[C@@H]1CC[C@@H]([Si](C)(C)CC(F)F)[C@@](O)(S(N)(=O)=O)C1: 0.024
CS[C@@H]1CC[C@H]([Si](C)(C)CC(F)F)[C@@](O)(S(N)(=O)=O)C1: 0.044